Calculated positions (Å), molecules relaxed and distorted. Atoms in the order of the SMILES, hydrogens last

**CN(/C=C\C(N)=O)CC1CCC1**

Relaxed:
atom x y z
C1 -1.166 -1.156 -1.323
N2 -1.145 -0.089 -0.348
C3 -1.326 -0.293 0.974
C4 -1.341 -1.447 1.694
C5 -0.765 -2.736 1.310
N6 -1.208 -3.802 2.061
O7 0.110 -2.891 0.468
C8 -0.716 1.219 -0.807
C9 0.786 1.308 -0.974
C10 1.667 1.217 0.291
C11 2.584 2.293 -0.332
C12 1.414 2.690 -1.261
H13 -0.204 -1.651 -1.436
H14 -1.886 -1.908 -1.006
H15 -1.486 -0.733 -2.275
H16 -1.547 0.625 1.511
H17 -1.701 -1.366 2.710
H18 -0.901 -4.707 1.754
H19 -2.102 -3.745 2.511
H20 -1.217 1.440 -1.754
H21 -1.042 1.961 -0.074
H22 1.122 0.580 -1.715
H23 2.093 0.250 0.546
H24 1.132 1.609 1.159
H25 3.397 1.840 -0.896
H26 2.991 3.058 0.325
H27 0.814 3.487 -0.819
H28 1.640 2.947 -2.294

52.0 kcal/mol higher:
atom x y z
C1 -1.166 -1.156 -1.323
N2 -1.145 -0.089 -0.348
C3 -1.326 -0.293 0.974
C4 -1.341 -1.447 1.694
C5 -0.765 -2.736 1.310
N6 -1.208 -3.802 2.061
O7 0.110 -2.891 0.468
C8 -0.716 1.219 -0.807
C9 0.786 1.308 -0.974
C10 1.667 1.217 0.291
C11 2.584 2.293 -0.332
C12 1.346 2.613 -0.951
H13 -0.204 -1.651 -1.436
H14 -1.886 -1.908 -1.006
H15 -1.486 -0.733 -2.275
H16 -1.547 0.625 1.511
H17 -1.701 -1.366 2.710
H18 -0.901 -4.707 1.754
H19 -2.102 -3.745 2.511
H20 -1.217 1.440 -1.754
H21 -1.042 1.961 -0.074
H22 1.122 0.580 -1.715
H23 2.093 0.250 0.546
H24 1.132 1.609 1.159
H25 3.397 1.840 -0.896
H26 2.991 3.058 0.325
H27 0.814 3.487 -0.819
H28 1.640 2.947 -2.294

**C#CC(=O)/C=C/[C@@H](O)c1ccc([N+](=O)[O-])cc1**

107.7 kcal/mol higher:
atom x y z
C1 0.176 3.466 -3.033
C2 1.143 3.293 -2.252
C3 2.239 2.839 -1.459
O4 3.309 3.306 -1.557
C5 1.851 2.243 -0.105
C6 0.637 1.710 0.141
C7 0.297 0.856 1.355
O8 -0.679 1.593 2.139
C9 -0.165 -0.457 0.965
C10 0.648 -1.362 0.184
C11 0.145 -2.613 0.031
C12 -1.078 -2.893 0.126
N13 -1.748 -4.120 -0.194
O14 -0.736 -5.048 -0.784
O15 -2.822 -4.515 -0.071
C16 -2.083 -2.008 0.673
C17 -1.681 -0.840 1.160
H18 -0.556 3.786 -3.831
H19 2.738 1.938 0.434
H20 -0.151 2.021 -0.698
H21 1.336 0.728 1.937
H22 -0.327 2.469 2.303
H23 1.681 -1.061 0.257
H24 0.769 -3.273 -0.410
H25 -3.039 -2.298 1.056
H26 -2.285 -0.100 1.661

Relaxed:
atom x y z
C1 0.220 3.523 -3.048
C2 1.122 3.262 -2.288
C3 2.215 2.948 -1.378
O4 3.347 3.326 -1.607
C5 1.895 2.157 -0.173
C6 0.665 1.731 0.127
C7 0.343 0.924 1.351
O8 -0.634 1.586 2.135
C9 -0.202 -0.427 0.953
C10 0.646 -1.336 0.317
C11 0.179 -2.577 -0.086
C12 -1.150 -2.889 0.157
N13 -1.657 -4.200 -0.268
O14 -0.871 -4.960 -0.815
O15 -2.833 -4.451 -0.049
C16 -2.015 -2.009 0.784
C17 -1.532 -0.768 1.184
H18 -0.559 3.763 -3.728
H19 2.746 1.943 0.462
H20 -0.172 1.963 -0.523
H21 1.260 0.771 1.931
H22 -0.287 2.449 2.374
H23 1.678 -1.069 0.132
H24 0.818 -3.294 -0.576
H25 -3.040 -2.297 0.953
H26 -2.182 -0.066 1.681

**C[Si](C)(C)c1cc(O)on1**

Relaxed:
atom x y z
C1 -1.137 1.994 -0.972
Si2 -0.912 0.260 -0.343
C3 -2.005 -0.087 1.128
C4 -1.215 -1.003 -1.681
C5 0.870 0.060 0.224
C6 1.517 -1.081 0.789
C7 2.784 -0.647 0.999
O8 3.849 -1.267 1.506
O9 2.943 0.618 0.619
N10 1.693 1.078 0.114
H11 -0.468 2.190 -1.810
H12 -0.914 2.721 -0.193
H13 -2.162 2.152 -1.308
H14 -1.822 0.632 1.927
H15 -3.060 -0.026 0.852
H16 -1.822 -1.085 1.527
H17 -2.246 -0.956 -2.035
H18 -1.034 -2.014 -1.315
H19 -0.558 -0.834 -2.534
H20 1.115 -2.054 1.002
H21 4.587 -0.651 1.508

110.8 kcal/mol higher:
atom x y z
C1 -1.066 1.999 -0.853
Si2 -0.867 0.278 -0.354
C3 -2.013 -0.086 1.219
C4 -1.135 -0.902 -1.775
C5 0.916 -0.016 0.268
C6 1.451 -1.013 0.839
C7 2.819 -0.672 1.126
O8 3.980 -1.141 1.406
O9 2.973 0.471 0.598
N10 1.512 1.039 0.110
H11 -0.289 2.224 -1.780
H12 -0.801 2.702 -0.188
H13 -2.230 2.235 -1.349
H14 -1.889 0.723 1.997
H15 -2.985 -0.038 0.876
H16 -1.781 -1.034 1.492
H17 -2.363 -0.887 -1.931
H18 -1.019 -1.942 -1.215
H19 -0.604 -0.710 -2.672
H20 1.136 -2.087 1.042
H21 4.620 -0.694 1.671